## Enthalpies of isomers of C16H23ClN2O4 (calculated, isolated molecules, 298.15 K, from a machine-learned potential, ±0.3 kcal/mol)

isomer	enthalpy above the lowest of these (kcal/mol)
C#C[C@H]1[C@H](Cl)[C@H](C(=O)OC)C[C@@]1(O)[C@@H](CO)/N=C/N1CCCC1	0.2
C#C[C@H]1[C@@H](Cl)[C@H](C(=O)OC)C[C@]1(O)[C@H](CO)/N=C\N1CCCC1	9.5
C#C[C@H]1[C@@H](Cl)[C@H](C(=O)OC)C[C@]1(O)[C@@H](CO)/N=C/N1CCCC1	0.7
C#C[C@H]1[C@H](Cl)[C@H](C(=O)OC)C[C@]1(O)[C@H](CO)/N=C/N1CCCC1	0.0